Calculated electron affinities of radicals (gas phase, 298.15 K, ±0.5 kcal/mol):

{"radical": "Fc1nc([S])c[nH]1", "anion": "Fc1nc([S-])c[nH]1", "electron_affinity_kcal_per_mol": 48.3}
{"radical": "N#Cc1c[nH]c([NH])n1", "anion": "N#Cc1c[nH]c([NH-])n1", "electron_affinity_kcal_per_mol": 52.6}
{"radical": "FC1=NC(S)=C[N]1", "anion": "Fc1nc(S)c[n-]1", "electron_affinity_kcal_per_mol": 64.4}
{"radical": "N#CC1=C[N]C(N)=N1", "anion": "N#Cc1c[n-]c(N)n1", "electron_affinity_kcal_per_mol": 64.7}
{"radical": "FC1=NC(Cl)=C[N]1", "anion": "Fc1nc(Cl)c[n-]1", "electron_affinity_kcal_per_mol": 69.9}
{"radical": "N#Cc1c[nH]c([S])n1", "anion": "N#Cc1c[nH]c([S-])n1", "electron_affinity_kcal_per_mol": 70.3}
{"radical": "FC1=NC(Br)=C[N]1", "anion": "Fc1nc(Br)c[n-]1", "electron_affinity_kcal_per_mol": 71.2}
{"radical": "N#CC1=C[N]C(S)=N1", "anion": "N#Cc1c[n-]c(S)n1", "electron_affinity_kcal_per_mol": 78.7}
{"radical": "N#CC1=C[N]C(F)=N1", "anion": "N#Cc1c[n-]c(F)n1", "electron_affinity_kcal_per_mol": 85.8}